Calculated bond strengths (gas phase, 298.15 K, ±0.5 kcal/mol):

**3-aminopyridine, Nc1cccnc1**

bond: radicals formed | bond dissociation enthalpy (kcal/mol)
- C-H: Nc1c[c]cnc1 + hydrogen atom, [H] | 112.7
- C-H: Nc1[c]ccnc1 + hydrogen atom, [H] | 112.5
- C-H: Nc1cc[c]nc1 + hydrogen atom, [H] | 108.4
- C-H: Nc1[c]nccc1 + hydrogen atom, [H] | 106.3
- C-N: amino radical, [NH2] + [c]1cccnc1 | 104.1
- N-H: [NH]c1cccnc1 + hydrogen atom, [H] | 91.2

**CC(=O)C(S)NC(=O)c1ccccc1**

- C-H: CC(=O)C(S)NC(=O)c1cc[c]cc1 + hydrogen atom, [H] | 111.2
- C-H: CC(=O)C(S)NC(=O)c1c[c]ccc1 + hydrogen atom, [H] | 111.2
- C-H: CC(=O)C(S)NC(=O)c1[c]cccc1 + hydrogen atom, [H] | 109.6
- N-H: CC(=O)C(S)[N]C(=O)c1ccccc1 + hydrogen atom, [H] | 107.5
- C-C: CC(=O)C(S)N[C]=O + phenyl radical, [c]1ccccc1 | 101.4
- C-N: CC(=O)C([NH])S + O=[C]c1ccccc1 | 94.9
- C-H: [CH2]C(=O)C(S)NC(=O)c1ccccc1 + hydrogen atom, [H] | 94.0
- C-C: methyl radical, [CH3] + O=[C]C(S)NC(=O)c1ccccc1 | 87.3
- S-H: CC(=O)C([S])NC(=O)c1ccccc1 + hydrogen atom, [H] | 86.7
- C-H: CC(=O)[C](S)NC(=O)c1ccccc1 + hydrogen atom, [H] | 82.3
- C-N: CC(=O)[CH]S + [NH]C(=O)c1ccccc1 | 76.9
- C-C: acetyl radical, C[C]=O + O=C(N[CH]S)c1ccccc1 | 74.6
- C-S: CC(=O)[CH]NC(=O)c1ccccc1 + sulfanyl radical, [SH] | 54.4

**N#CCNS(=O)(=O)CCl**

- C-C: [C]#N + [CH2]NS(=O)(=O)CCl | 111.5
- N-H: N#CC[N]S(=O)(=O)CCl + hydrogen atom, [H] | 104.8
- C-H: N#CCNS(=O)(=O)[CH]Cl + hydrogen atom, [H] | 97.8
- C-H: N#C[CH]NS(=O)(=O)CCl + hydrogen atom, [H] | 88.4
- C-Cl: [CH2]S(=O)(=O)NCC#N + chlorine atom, [Cl] | 81.9
- C-N: [CH2]C#N + [NH]S(=O)(=O)CCl | 79.5
- N-S: N#CC[NH] + O=[S](=O)CCl | 76.2
- C-S: N#CCN[S](=O)=O + [CH2]Cl | 69.7

**FC(F)(F)C1CN(S)CCO1**

- C-F: fluorine atom, [F] + F[C](F)C1CN(S)CCO1 | 127.2
- C-H: FC(F)(F)C1CN(S)C[CH]O1 + hydrogen atom, [H] | 98.0
- C-H: FC(F)(F)C1CN(S)[CH]CO1 + hydrogen atom, [H] | 97.1
- C-H: FC(F)(F)C1[CH]N(S)CCO1 + hydrogen atom, [H] | 97.0
- C-H: FC(F)(F)[C]1CN(S)CCO1 + hydrogen atom, [H] | 96.8
- C-C: F[C](F)F + SN1C[CH]OCC1 | 95.5
- S-H: FC(F)(F)C1CN([S])CCO1 + hydrogen atom, [H] | 71.5
- N-S: FC(F)(F)C1C[N]CCO1 + sulfanyl radical, [SH] | 62.7